Enthalpies of isomers (calculated, isolated molecules, 298.15 K):

C13H16O3S (±0.012 eV):

isomer,enthalpy above the lowest of these (eV)
C=CO[C@H](/C=C\S(C)(=O)=O)c1ccc(C)cc1,0.084
C=CO[C@H](/C=C/S(C)(=O)=O)c1ccc(C)cc1,0.000

C13H23FN2OS (±0.012 eV):

isomer,enthalpy above the lowest of these (eV)
O/N=C\[C@]1(S)CCN[C@]1(F)CCCC1CCCC1,0.256
O/N=C\[C@]1(S)CCN[C@@]1(F)CCCC1CCCC1,0.115
O/N=C/[C@]1(S)CCN[C@]1(F)CCCC1CCCC1,0.091
O/N=C/[C@]1(S)CCN[C@@]1(F)CCCC1CCCC1,0.000

C11H12O3S (±0.03 eV):

isomer,enthalpy above the lowest of these (eV)
C=CO[C@H](/C=C/c1cccs1)C(=O)OC,1.713
COc1ccc(C(=S)CCC(=O)O)cc1,0.273
CC(=O)C[C@H]1COC(=O)[C@H]1c1cccs1,0.000